Vibrations of C=C(CO/C=C\CC)S(C)(=O)=O, C8H14O3S (computed, gas phase, harmonic)

Vibrational wavenumbers, cm⁻¹: 34, 45, 55, 77, 102, 154, 178, 198, 215, 252, 257, 292, 326, 337, 380, 449, 467, 492, 521, 605, 645, 678, 746, 750, 802, 805, 879, 933, 951, 972, 982, 985, 994, 1039, 1049, 1097, 1129, 1163, 1174, 1245, 1273, 1302, 1318, 1346, 1351, 1369, 1394, 1414, 1435, 1445, 1454, 1464, 1496, 1498, 1506, 1514, 1684, 1723, 3034, 3036, 3038, 3061, 3088, 3115, 3119, 3135, 3146, 3158, 3166, 3184, 3187, 3249
Zero-point energy: 5.837 eV
Entropy at 298.15 K (vibrations below 60 cm^-1 counted as 60): 492.6 J/(mol K)
Rotational constants (GHz): 1.284, 0.510, 0.438